Geometry and vibrations, computed (gas phase, Å, at the energy minimum)

**COC(=O)c1cc(S(C)(=O)=O)c(C(C)C)nc1S(N)(=O)=O, C11H16N2O6S2**

Harmonic vibrations (cm^-1): 25, 32, 36, 58, 89, 96, 111, 126, 135, 151, 153, 167, 196, 197, 205, 219, 233, 253, 260, 261, 272, 288, 302, 343, 347, 352, 386, 400, 421, 452, 463, 499, 526, 536, 541, 553, 597, 620, 668, 701, 705, 774, 790, 809, 821, 896, 905, 940, 952, 970, 976, 982, 984, 1021, 1098, 1100, 1121, 1136, 1173, 1186, 1187, 1192, 1212, 1226, 1243, 1259, 1327, 1338, 1356, 1376, 1384, 1398, 1406, 1420, 1423, 1456, 1460, 1463, 1485, 1493, 1498, 1499, 1506, 1509, 1523, 1554, 1575, 1626, 1779, 3037, 3040, 3060, 3071, 3108, 3112, 3124, 3130, 3140, 3157, 3165, 3177, 3191, 3215, 3525, 3663
Zero-point energy: 176.8 kcal/mol
Entropy at 298.15 K (vibrations below 60 cm^-1 counted as 60): 648.9 J/(mol K)
Rotational constants (GHz): 0.367, 0.208, 0.147

37
C11H16N2O6S2
C 4.2813 -0.6091 2.7582
O -1.5556 -1.8780 2.8572
H -3.4941 0.5173 -2.8842
H 0.5756 -1.2784 2.0866
H -3.9159 2.2091 -1.0633
H -3.0605 -2.2623 -0.2800
H -2.2127 -0.6877 -2.7175
O -3.2921 -0.4113 1.8574
O 2.9551 -0.3298 2.2814
H 4.6015 -1.5898 2.4174
C 0.3870 -0.6687 1.2148
N 3.0591 0.6845 -2.3073
O 1.6278 2.6655 -2.2746
H -2.2141 2.6952 -1.0239
C -2.5302 0.5594 -0.9598
C -2.6930 -2.6488 0.6664
C -2.9436 1.9930 -0.6219
H -3.2579 -0.1079 -0.5051
C -2.5039 0.3339 -2.4695
H 4.9701 0.1465 2.3916
N -0.1570 0.9203 -0.9756
S 2.2972 1.7839 -1.3838
H -3.0167 2.1314 0.4556
O 3.7431 -0.5370 0.1916
C 1.4291 -0.0458 0.5438
C -1.1707 0.2916 -0.3636
C 1.0780 0.7629 -0.5430
H 4.2092 -0.5779 3.8382
C -0.9171 -0.5032 0.7617
H -1.8463 -3.3135 0.5215
H -1.7957 1.0122 -2.9409
H 3.8071 0.2038 -1.8257
C 2.8374 -0.3111 0.9571
S -2.1896 -1.3112 1.7045
H 3.2609 1.0387 -3.2293
O 3.1377 2.2783 -0.3418
H -3.4903 -3.1559 1.2060

**COC(=O)c1cc(S(N)(=O)=O)ncn1, C6H7N3O4S**

Harmonic vibrations (cm^-1): 28, 32, 100, 102, 125, 156, 184, 207, 235, 279, 312, 332, 361, 398, 430, 456, 494, 525, 566, 590, 645, 727, 761, 784, 817, 867, 903, 943, 991, 1005, 1017, 1093, 1111, 1186, 1187, 1210, 1218, 1238, 1292, 1326, 1391, 1435, 1478, 1492, 1498, 1505, 1589, 1597, 1618, 1786, 3070, 3154, 3190, 3204, 3239, 3536, 3654
Zero-point energy: 92.4 kcal/mol
Entropy at 298.15 K (vibrations below 60 cm^-1 counted as 60): 478.5 J/(mol K)
Rotational constants (GHz): 1.576, 0.318, 0.280

21
C6H7N3O4S
O 1.7892 -1.1687 -1.7613
O 0.5682 3.3042 2.1891
H -2.1060 3.7474 0.2313
H -2.2030 -0.9260 2.1146
H 2.4018 -3.7121 -1.5813
O 0.4532 3.5671 -0.2890
O 0.5941 -2.8985 -0.9668
H 1.1417 1.0582 -0.7506
N -1.5724 3.7739 1.0876
H 1.2141 -3.4515 -2.8705
C -1.4508 -0.4821 1.4778
C 0.9365 -1.6202 -1.0390
C -0.3610 1.3611 0.7804
C 0.1401 -0.7492 -0.1055
H 0.9498 -4.7505 -1.6710
S -0.0953 3.1211 0.9460
C 1.3466 -3.7567 -1.8364
H -2.0766 3.4365 1.8956
N -0.7803 -1.3089 0.6781
N -1.2908 0.8380 1.5736
C 0.4008 0.6168 -0.1028

**COC(=O)c1cc(Sc2cccc(OC)n2)c(Cl)c([N+](=O)[O-])c1, C14H11ClN2O5S**

Harmonic vibrations (cm^-1): 20, 24, 38, 42, 50, 80, 92, 104, 110, 151, 153, 164, 171, 187, 196, 211, 223, 254, 266, 291, 297, 306, 351, 372, 412, 441, 451, 475, 485, 519, 548, 569, 614, 633, 640, 684, 728, 740, 748, 764, 780, 788, 801, 876, 878, 905, 930, 934, 956, 999, 1001, 1027, 1061, 1079, 1095, 1152, 1161, 1171, 1184, 1187, 1196, 1223, 1224, 1230, 1298, 1302, 1320, 1343, 1395, 1427, 1446, 1454, 1466, 1485, 1497, 1497, 1508, 1508, 1512, 1594, 1605, 1614, 1636, 1641, 1787, 3050, 3069, 3130, 3154, 3169, 3185, 3194, 3211, 3213, 3227, 3231
Zero-point energy: 149.5 kcal/mol
Entropy at 298.15 K (vibrations below 60 cm^-1 counted as 60): 645.8 J/(mol K)
Rotational constants (GHz): 0.321, 0.155, 0.134

34
C14H11ClN2O5S
H 3.8756 2.8443 3.9318
C 0.9203 0.5141 -1.1138
C -0.5612 2.0718 -0.0451
C 1.4666 1.4607 1.0502
C -1.8152 -3.6535 -2.3161
H -0.9643 -4.4280 -4.1172
H 2.4383 3.1633 4.9445
O -2.5920 -2.6150 -0.3689
H 3.0443 1.4961 4.7262
Cl -1.2877 1.2532 -2.5083
O -2.8542 2.1949 -0.1105
H 2.6722 0.0284 0.0207
C 2.9107 2.4685 4.2605
O -1.7298 4.0262 0.2219
H -1.5241 -1.5452 1.0592
N -1.8168 2.8260 0.0134
C -0.9025 -3.6678 -3.3513
S 1.4057 -0.5242 -2.4495
C 0.2915 2.1992 1.0372
H 0.8109 -2.6664 -4.2229
C -1.6898 -2.6382 -1.3604
O 3.4553 0.8996 2.2318
C 0.0928 -2.6929 -3.4171
N -0.7404 -1.7177 -1.3877
C 1.7660 0.6156 -0.0151
H -2.6181 -0.5770 0.0514
H -2.6097 -4.3776 -2.2286
C 0.1234 -1.7506 -2.4018
O 2.0163 2.3633 3.1445
C -0.2638 1.2678 -1.1408
C 2.4276 1.5265 2.1848
H -3.2911 -1.6931 1.2696
C -2.4894 -1.5322 0.5573
H 0.0328 2.8598 1.8502

**COC(=O)c1cc([N+](=O)[O-])c(F)nc1Cl, C7H4ClFN2O4**

Harmonic vibrations (cm^-1): 33, 38, 54, 98, 115, 156, 182, 200, 229, 251, 304, 315, 331, 352, 388, 461, 467, 551, 637, 663, 670, 715, 744, 784, 799, 827, 864, 976, 979, 1053, 1143, 1179, 1187, 1225, 1276, 1306, 1332, 1368, 1409, 1475, 1493, 1497, 1508, 1585, 1622, 1656, 1801, 3071, 3156, 3189, 3241
Zero-point energy: 72.8 kcal/mol
Entropy at 298.15 K (vibrations below 60 cm^-1 counted as 60): 489.1 J/(mol K)
Rotational constants (GHz): 0.761, 0.394, 0.264

19
C7H4ClFN2O4
Cl -2.3692 -2.4330 -0.4196
C 1.0726 -0.0180 -1.7774
H -2.0386 1.0656 3.3029
O 2.2942 0.9073 -3.4882
C -1.0056 -1.5002 -0.8626
H -0.4521 0.4957 3.8499
N -0.5512 -1.7228 -2.0880
F 0.8784 -1.3167 -3.7361
O -0.5968 0.9015 1.8183
H 1.0859 0.9552 0.1139
C -0.9655 1.1776 3.1779
H -0.6596 2.2012 3.3564
C 0.4551 -1.0143 -2.5318
C 0.6139 0.1991 -0.4934
N 2.1724 0.8021 -2.2809
C -0.9082 -0.3355 1.4066
O -1.4603 -1.1542 2.0902
C -0.4456 -0.5514 0.0037
O 2.8803 1.3408 -1.4419

**COC(=O)c1cc2c([nH]1)CCN[C@H]([C@H](O)C1CCC1)C2, C15H22N2O3**

Harmonic vibrations (cm^-1): 27, 48, 60, 68, 91, 99, 113, 138, 153, 157, 173, 199, 224, 242, 287, 289, 292, 320, 332, 364, 368, 426, 477, 487, 545, 571, 579, 589, 617, 633, 648, 699, 714, 752, 765, 782, 784, 809, 818, 853, 864, 899, 905, 933, 943, 954, 965, 972, 999, 1025, 1047, 1050, 1073, 1088, 1103, 1137, 1144, 1149, 1155, 1186, 1192, 1199, 1203, 1221, 1234, 1236, 1257, 1261, 1263, 1268, 1270, 1282, 1289, 1302, 1319, 1356, 1366, 1378, 1384, 1389, 1403, 1408, 1446, 1457, 1474, 1479, 1480, 1482, 1488, 1491, 1496, 1508, 1510, 1518, 1521, 1542, 1626, 1753, 3008, 3010, 3027, 3037, 3041, 3046, 3055, 3063, 3064, 3064, 3065, 3070, 3090, 3106, 3120, 3136, 3146, 3180, 3254, 3510, 3650, 3687
Zero-point energy: 227.8 kcal/mol
Entropy at 298.15 K (vibrations below 60 cm^-1 counted as 60): 589.0 J/(mol K)
Rotational constants (GHz): 0.840, 0.135, 0.125

42
C15H22N2O3
N -2.5939 -1.8919 -0.5399
H -2.5360 0.6300 1.2795
H 2.0039 0.6286 2.9203
H 1.1786 -0.9808 1.0910
H 2.0207 2.3575 -0.3777
C 3.6269 3.0731 0.8894
O -3.7840 -3.7620 -2.2253
H -2.1493 -4.5416 -5.4229
H -2.8630 -5.3923 -4.0243
H 1.5948 3.0041 2.5809
C -1.8068 -0.9678 0.0740
H -3.4463 -2.2916 -0.1871
C 2.3333 2.2597 0.6642
C 0.9905 0.0821 0.9162
C 2.3454 0.7918 1.0600
H -0.2080 1.4617 1.8412
C -0.9764 -0.3502 2.3807
C 0.3911 0.2429 -0.4811
N 0.1302 0.5227 2.0164
H -0.5751 -1.3566 2.5095
C -2.7470 -3.2282 -2.5587
C -0.7270 -0.7124 -0.7598
H 0.5841 3.5999 1.2414
H -3.7664 -4.0902 -4.8142
C 2.7458 4.2900 1.2450
C -2.0551 -2.2420 -1.7475
H 2.5347 4.8980 0.3662
H -0.2316 -1.5783 -2.7593
H 1.1766 0.0925 -1.2259
C -0.8886 -1.5208 -1.9083
C -2.1538 -0.3885 1.4037
O 2.8102 0.6175 2.3849
H -1.3494 -0.0229 3.3527
H 4.1506 2.6971 1.7663
H -2.9632 -0.9713 1.8501
O -2.1156 -3.4800 -3.7137
H 0.0481 1.2761 -0.5983
C 1.5926 3.3061 1.5342
H 4.3205 3.1650 0.0562
H 3.0582 0.2783 0.4079
C -2.7743 -4.4417 -4.5436
H 3.0742 4.9364 2.0554

**COC(=O)c1cc2c(c(NN)c1OC)CC2, C11H14N2O3**

Harmonic vibrations (cm^-1): 40, 64, 95, 116, 121, 146, 158, 167, 170, 191, 192, 233, 252, 291, 313, 326, 343, 376, 388, 433, 504, 560, 588, 605, 672, 728, 753, 774, 782, 789, 820, 862, 886, 913, 944, 973, 1039, 1042, 1059, 1098, 1102, 1170, 1184, 1186, 1196, 1208, 1211, 1218, 1220, 1238, 1255, 1270, 1318, 1331, 1395, 1430, 1470, 1474, 1479, 1488, 1495, 1496, 1500, 1509, 1517, 1519, 1643, 1653, 1689, 1780, 3034, 3059, 3063, 3070, 3108, 3124, 3126, 3145, 3157, 3177, 3222, 3456, 3565, 3583
Zero-point energy: 153.5 kcal/mol
Entropy at 298.15 K (vibrations below 60 cm^-1 counted as 60): 523.6 J/(mol K)
Rotational constants (GHz): 0.824, 0.397, 0.281

30
C11H14N2O3
C -0.7533 -0.0361 0.4296
H -0.0487 -0.2695 -3.9854
H 2.6051 -0.5134 4.2264
O 0.3055 -0.0102 3.1996
H 2.6387 -0.4153 0.2088
N -2.4433 0.4063 -1.2383
H -2.3475 -0.6831 -2.9168
H -1.3659 1.5343 2.4777
C 1.8159 0.2138 -2.8173
H 2.2796 -0.6670 -3.2573
O 1.9765 -1.2685 2.3976
C 0.8940 -0.4801 2.2580
C 2.3822 -1.4672 3.7549
H 1.5953 -1.9639 4.3164
H -2.6603 0.9057 -3.1396
H 3.2689 -2.0885 3.7050
H 2.4743 1.0703 -2.9488
C 1.6247 -0.2372 -0.1136
H -2.4562 1.8228 1.0853
C 0.3311 0.4583 -3.2700
N -2.8689 0.1087 -2.5541
C -0.0506 0.2321 -1.8151
C 0.5740 -0.2536 0.8221
H 0.1375 1.4621 -3.6460
C 1.2646 0.0255 -1.4159
H -3.0645 -0.0066 -0.5603
H -3.0359 0.9272 2.5122
C -2.1770 1.1277 1.8789
O -1.7889 -0.1334 1.3237
C -1.1068 0.1986 -0.9179